## Computed bond lengths and angles of O/N=C/c1ncns1 (isolated molecules, atoms numbered as in the SMILES, hydrogens last)

| bond | length (Å) |
| --- | --- |
| O1-N2 | 1.384 |
| N2=C3 | 1.277 |
| C3-C4 | 1.453 |
| C4:N5 | 1.313 |
| N5:C6 | 1.363 |
| C6:N7 | 1.313 |
| N7:S8 | 1.647 |
| S8:C4 | 1.714 |

| angle | value (degrees) |
| --- | --- |
| O1-N2-C3 | 111.0 |
| N2-C3-C4 | 118.3 |
| C3-C4-N5 | 122.7 |
| C3-C4-S8 | 125.2 |
| N5-C4-S8 | 112.1 |
| C4-N5-C6 | 108.0 |
| N5-C6-N7 | 119.9 |
| C6-N7-S8 | 107.6 |
| N7-S8-C4 | 92.4 |